Geometry (calculated, gas phase, Å, at the energy minimum)

**N#Cc1ccc(/C=C\CB(O)O)cc1, C10H10BNO2**

Rotational constants (GHz): 1.398, 0.324, 0.280

24
N#Cc1ccc(/C=C\CB(O)O)cc1 C10H10BNO2
C -2.7026 -0.0762 1.6163
C -0.4390 0.6363 2.0716
B 2.6673 0.2112 -1.5409
H -1.1247 -2.0483 -1.5340
C -2.2758 -0.6377 0.4252
O 3.6107 1.1792 -1.6767
H -2.9896 -1.1395 -0.2138
N -2.5642 1.6110 4.6846
C -1.7813 0.5688 2.4441
C 1.2015 0.5051 -2.0614
H 1.2772 0.9808 -3.0408
C -0.5571 -1.1652 -1.2633
H 2.2822 -1.5797 -0.8937
H 4.4564 0.9118 -1.3103
C -2.2129 1.1464 3.6834
O 3.0131 -0.9578 -0.9276
C -0.9373 -0.5568 0.0210
H 0.2738 1.1172 2.7253
H 0.7604 1.2503 -1.3942
H -3.7394 -0.1352 1.9130
H 1.0235 0.1073 0.6181
H 0.4465 -1.2958 -3.0622
C 0.3366 -0.7096 -2.1561
C -0.0251 0.0765 0.8722

**N#Cc1ccc(/C=C\CC(N)=O)cc1, C11H10N2O**

Rotational constants (GHz): 1.665, 0.319, 0.277

24
N#Cc1ccc(/C=C\CC(N)=O)cc1 C11H10N2O
H 1.3148 -0.5284 2.7884
H -0.7275 -2.9822 -0.9806
C -0.1138 -0.4849 -1.6472
C 0.1412 2.8720 -0.7839
N -0.0837 4.0049 -1.4960
H -0.9460 4.1629 -1.9783
C -0.9335 1.8017 -0.9035
C 0.6840 -0.4248 0.7401
C 0.6220 -3.0282 3.4005
O 1.1491 2.7084 -0.1236
H -1.8789 2.2525 -1.2097
C -0.2893 -2.4418 -0.1521
C 0.4454 -2.3781 2.1345
C 0.8547 -1.0552 1.9651
H 1.0349 0.5899 0.6051
C -0.5385 0.7582 -1.9072
H -1.0668 1.3627 0.0823
C 0.0913 -1.1060 -0.3291
H 0.5986 4.7397 -1.4517
H 0.0662 -1.1339 -2.4968
H -0.4278 -4.1045 1.2008
H -0.6318 1.0458 -2.9477
C -0.1247 -3.0764 1.0674
N 0.7603 -3.5543 4.4230

**N#Cc1ccc(/C=C/CC2CCC2)cc1, C14H15N**

Rotational constants (GHz): 2.125, 0.189, 0.187

30
N#Cc1ccc(/C=C/CC2CCC2)cc1 C14H15N
H 1.3208 0.6814 2.4585
C -0.6395 3.2813 -4.9821
C -0.6919 2.3661 -3.8804
C -0.7831 0.5794 -1.7226
C 0.0981 -1.1352 -0.1269
C 0.7531 -0.1643 2.8394
C -0.0176 -1.9825 1.0984
C 0.2977 1.3892 -3.7345
C -1.7322 2.4438 -2.9551
H 1.0954 1.3268 -4.4602
N -0.5957 4.0224 -5.8716
C -0.8648 -0.3159 -0.5639
H -2.5791 1.6165 -1.1755
H 1.0513 -1.1708 -0.6457
C 0.2469 0.5075 -2.6695
C 0.8612 -2.1824 3.5775
H -0.3068 0.0960 2.8501
H -1.7976 -0.2753 -0.0100
H -2.4991 3.1952 -3.0731
H 2.2585 -0.6815 4.3417
H -0.1685 -2.4716 3.7924
H 1.0114 -0.2505 -2.5796
H -1.0351 -1.9227 1.4926
C 0.9614 -1.5433 2.1742
H 0.1727 -3.0301 0.8466
C -1.7716 1.5538 -1.8926
H 1.9864 -1.6224 1.8036
H 1.5211 -3.0154 3.8094
C 1.1883 -0.7981 4.1792
H 0.6585 -0.4975 5.0796

**N#Cc1ccc(/C=C\C[C@H]2CO2)cc1, C12H11NO**

Rotational constants (GHz): 1.371, 0.357, 0.296

25
N#Cc1ccc(/C=C\C[C@H]2CO2)cc1 C12H11NO
H 0.0811 1.5029 0.6919
C 0.9169 1.5112 1.3897
C -1.4061 -1.2315 -2.5425
C -1.6043 -1.0795 -1.1696
H 2.9430 0.6622 1.4745
H 1.9408 -0.7489 -2.6605
C -0.1227 -1.1153 -3.0804
H -0.6807 -0.7059 0.7267
O -0.4908 0.0968 2.8822
H -1.2412 1.6062 4.1802
H 2.8268 -0.8988 -0.2613
N -3.4152 -1.7493 -4.0969
C 0.9460 -0.8361 -2.2443
H -1.6693 1.8015 2.4036
C 0.7582 -0.6499 -0.8701
H 1.1561 1.2231 3.5640
H -2.5964 -1.1948 -0.7573
C 0.4128 1.1993 2.7734
C 1.9966 0.5674 0.9532
C 1.9259 -0.3437 -0.0253
C -2.5180 -1.5198 -3.4009
C -0.5285 -0.7948 -0.3405
H 0.0265 -1.2456 -4.1424
C -0.9817 1.4173 3.1471
H 1.3240 2.5261 1.4055

**N#Cc1ccc(/C=C/CS)cc1, C10H9NS**

Rotational constants (GHz): 3.397, 0.263, 0.250

21
N#Cc1ccc(/C=C/CS)cc1 C10H9NS
H -1.4019 2.9057 0.9932
C -0.2102 0.0077 -0.3311
H 1.5597 -3.1196 2.5309
C -2.0546 0.8772 -1.6471
C 1.8541 -0.9780 0.6805
N -3.9651 3.7811 -1.1898
H 2.0200 -0.1131 1.3118
C -1.3046 2.0679 0.3184
H 0.6868 -1.9150 -0.7720
C 0.8056 -1.0336 -0.1495
C -1.0865 -0.0880 -1.4162
S 2.8510 -2.7722 2.5091
H 0.3038 1.1858 1.3991
C -0.3422 1.0985 0.5374
H 2.6433 -2.8807 0.1015
H -1.0013 -0.9292 -2.0908
C -3.1610 2.9677 -1.0067
C -2.1642 1.9632 -0.7794
H 3.8549 -1.7329 0.6714
C 2.8353 -2.0881 0.8210
H -2.7229 0.7957 -2.4916